Calculated electron affinities of radicals (gas phase, 298.15 K, from a machine-learned potential, ±0.5 kcal/mol)

| radical | anion | electron affinity (kcal/mol) |
| --- | --- | --- |
| C=CN1CCO[C](S(C)(=O)=O)C1 | C=CN1CCO[C-](S(C)(=O)=O)C1 | 42.6 |
| [CH2]S(=O)(=O)C1CN(C=C)CCO1 | C=CN1CCOC(S([CH2-])(=O)=O)C1 | 57.0 |